**Geometry, calculated (isolated molecules, Å, at the energy minimum)**

**CS(=O)(=O)/C(=N\OC=O)c1cc[nH]n1, C6H7N3O4S**

21
C6H7N3O4S
O -1.7270 -0.5016 1.6747
O -0.2609 1.3851 2.3387
C -2.6003 -0.2636 -2.3696
H 3.3463 1.4980 -0.7769
C 0.1160 0.2652 -0.0072
N -0.3716 -0.5276 -2.2338
N -1.4617 -0.6457 -2.9938
S -0.4342 0.1104 1.7206
H -2.8732 0.4825 -0.3170
O 4.2350 1.4948 1.0688
N 1.2797 0.6678 -0.3552
H -1.3635 -1.0134 -3.9220
H -3.5566 -0.3072 -2.8580
O 2.1315 0.8558 0.7412
C 0.6769 -1.0591 2.4296
H 1.6692 -0.6300 2.4957
H 0.2647 -1.2585 3.4172
C -0.8356 -0.0463 -1.0765
C -2.2364 0.1317 -1.1062
H 0.6574 -1.9636 1.8272
C 3.3441 1.3254 0.3028

Rotational constants (GHz): 0.921, 0.458, 0.335

**C[C@@](C#N)(c1nn[nH]n1)C(F)(F)F, C5H4F3N5**

17
C5H4F3N5
N 0.7349 2.9308 0.2123
N 0.7176 -0.0041 -1.8646
N 0.8059 -1.6994 -0.4210
H -0.1285 -1.0749 1.9462
H -0.2402 0.5816 2.5905
F -2.0280 0.9348 -0.9238
H 1.5197 -1.1706 -3.3415
N 1.2089 -1.1108 -2.3861
C 0.3411 1.8472 0.2835
C -1.6682 0.4693 0.2674
C -0.1371 0.4653 0.4378
N 1.2774 -2.1358 -1.5600
H 1.2975 -0.0338 1.9627
C 0.4713 -0.4063 -0.6263
C 0.2188 -0.0522 1.8377
F -2.2451 1.2266 1.1973
F -2.1458 -0.7677 0.3879

Rotational constants (GHz): 1.263, 0.694, 0.616

**CC(=O)Nc1ccncc1[Si](C)(C)COc1nc[nH]n1, C12H17N5O2Si**

37
C12H17N5O2Si
O 3.0490 -2.5141 0.2872
H 3.5078 0.0999 -1.0478
H -2.2622 1.2238 -5.1352
H -2.1208 -0.6348 3.1864
H 1.6306 1.6737 0.9243
C -1.3361 -1.2402 2.7493
N -1.2326 -2.4700 3.2589
H -2.2418 0.7750 -0.6701
C 2.4803 -1.5856 -0.2498
C -2.1155 1.8475 2.3740
C -1.3309 1.3415 -0.4642
H 1.1724 1.9623 2.6004
H 1.3753 -3.4887 1.3812
H -1.8760 1.7857 3.4357
N 1.2617 -1.0896 0.1611
H -0.1629 -4.2216 3.1696
H 0.0453 0.2072 -5.6453
H -3.0715 1.3480 2.2141
C -0.5306 -0.6964 1.7428
C -0.3255 0.4876 -4.6754
H -1.5469 2.3902 -0.6852
C -0.5866 0.8539 -2.6469
H -2.2431 2.9020 2.1240
N 0.3185 0.3666 -3.5307
C 3.0653 -0.8269 -1.4150
C 0.6097 -2.8266 1.7468
C 0.4660 -1.5454 1.2155
O -0.2821 0.8872 -1.3480
N -1.5372 1.0172 -4.4738
Si -0.7582 1.1165 1.3267
C 0.8356 2.0515 1.5668
H 0.6967 3.1109 1.3454
H 3.8471 -1.4316 -1.8622
N -1.7339 1.2657 -3.1504
H 0.8792 -0.3456 -0.4055
H 2.3108 -0.5702 -2.1577
C -0.2571 -3.2268 2.7528

Rotational constants (GHz): 0.401, 0.231, 0.179

**Fc1ccc([C@@H]2C=C2C2CCC2)cc1, C13H13F**

27
C13H13F
C -0.6381 1.0189 2.2069
C 1.7099 2.4606 -2.2323
H -0.4457 1.6187 3.0772
H -0.1995 -1.9856 2.5070
F 2.5620 2.9004 -3.1772
C 0.4204 -2.1429 0.4143
H -0.7690 -3.6759 -0.7534
H -0.2989 -4.1547 0.8876
C -0.5712 -3.3138 0.2518
H 0.3959 -1.4816 -0.4514
C -0.0431 1.5538 -0.2820
C -0.6727 -0.1305 1.6110
H -2.0464 1.2338 0.4774
C -1.0056 1.0620 0.7461
H 1.4539 -2.3618 0.6723
C 1.3380 1.4947 -0.0843
H 3.2929 1.9052 -0.9116
H -0.0100 2.9494 -3.3986
C 0.3509 2.5384 -2.4674
C -0.5184 2.0806 -1.4827
H -1.5864 2.1351 -1.6506
H 1.7255 1.0898 0.8410
C 2.2234 1.9457 -1.0556
C -1.6417 -2.4286 0.9236
H -2.3488 -2.8886 1.6093
C -0.4947 -1.5845 1.5371
H -2.1828 -1.8387 0.1843

Rotational constants (GHz): 1.357, 0.360, 0.331

**C=Cc1cccc2cc(C(C)(C)C)[nH]c12, C14H17N**

32
C14H17N
H -2.1321 -1.3693 -1.7570
H -0.8056 -1.2310 -0.1940
C -1.6749 -1.8624 -2.6036
H 1.4445 2.0525 1.1338
C -0.4098 -0.0168 2.2577
H 2.5653 2.6993 -1.5655
C 0.3589 0.1044 -1.3367
H -0.1657 1.9794 3.0714
H 1.1574 0.0090 -4.5947
H -0.3331 -1.7017 3.6143
H -2.2217 -2.6805 -3.0479
C 0.3173 -0.3413 -2.6667
H 1.1203 -1.5147 2.6211
C 1.1449 0.3330 -3.5620
H -0.1648 -1.9394 -4.0362
C 1.9488 1.8620 -1.8622
N -0.2801 -0.3780 -0.2192
C 1.1630 1.1870 -0.9210
H -0.3571 -2.1750 1.9176
H 1.2334 0.9258 3.3160
C -1.9400 0.0576 2.2650
C -0.5210 -1.4444 -3.1393
H -2.3789 -0.6346 1.5454
H 2.5468 1.9199 -3.9150
C 1.9367 1.4222 -3.1747
H -2.3215 -0.2020 3.2533
C 0.1444 0.9582 3.2915
H -0.2263 0.6946 4.2822
C 0.9820 1.3207 0.4951
H -2.2781 1.0629 2.0152
C 0.1134 0.3413 0.8947
C 0.0334 -1.4386 2.6213

Rotational constants (GHz): 1.046, 0.426, 0.325

**CC(=O)[C@@H]1CCC[C@@H](C(F)(F)F)N1, C8H12F3NO**

25
C8H12F3NO
H 0.5107 -0.5368 2.2124
H -2.1188 2.2290 1.7925
H -1.7501 -0.3440 1.4511
H 2.5146 -0.4650 -0.9466
N -0.6917 -1.1773 -0.1145
C 0.4281 -0.9606 -1.0237
H 1.2695 1.4507 0.0191
C 0.6078 -2.2138 -1.8542
C 1.4665 0.5723 0.6420
C -1.5402 1.1657 0.0066
O -1.8486 1.0835 -1.1622
H 2.3615 0.7897 1.2240
H 1.9588 -1.5018 0.3706
F 1.5401 -2.0222 -2.7977
H 0.0851 1.1682 2.2063
C 1.6979 -0.6417 -0.2481
F 0.9841 -3.2717 -1.1347
C -1.7480 2.4368 0.7894
H 0.2310 -0.1586 -1.7458
C -0.9614 -0.0424 0.7528
H -2.4399 3.0802 0.2549
C 0.2837 0.3107 1.5646
H -0.7928 2.9533 0.8945
H -1.5188 -1.3579 -0.6706
F -0.5289 -2.5463 -2.4827

Rotational constants (GHz): 1.432, 0.524, 0.455